Electron affinities of radicals (calculated, gas phase, 298.15 K, ±0.5 kcal/mol)

{"radical": "C[C](N)C(=O)OCS", "anion": "C[C-](N)C(=O)OCS", "electron_affinity_kcal_per_mol": 29.9}
{"radical": "CC([NH])C(=O)OCS", "anion": "CC([NH-])C(=O)OCS", "electron_affinity_kcal_per_mol": 33.0}
{"radical": "CC(N)C(=O)OC[S]", "anion": "CC(N)C(=O)OC[S-]", "electron_affinity_kcal_per_mol": 57.6}